Computed enthalpies of homolysis (isolated molecules, 298.15 K, ±0.5 kcal/mol):

CSC1CCN(c2ccccc2)C(=O)C1

| bond | radicals formed | enthalpy of homolysis (kcal/mol) |
| --- | --- | --- |
| C-S | [CH3] (methyl radical) + O=C1CC([S])CCN1c1ccccc1 | 74.3 |
| C-S | C[S] + O=C1C[CH]CCN1c1ccccc1 | 71.0 |
| C-N | CSC1CC[N]C(=O)C1 + [c]1ccccc1 (phenyl radical) | 104.7 |
| C-H | [CH2]SC1CCN(c2ccccc2)C(=O)C1 + [H] (hydrogen atom) | 93.9 |
| C-H | CS[C]1CCN(c2ccccc2)C(=O)C1 + [H] (hydrogen atom) | 92.0 |
| C-H | CSC1[CH]CN(c2ccccc2)C(=O)C1 + [H] (hydrogen atom) | 98.8 |
| C-H | CSC1C[CH]N(c2ccccc2)C(=O)C1 + [H] (hydrogen atom) | 90.9 |
| C-H | CSC1CCN(c2[c]cccc2)C(=O)C1 + [H] (hydrogen atom) | 111.9 |
| C-H | CSC1CCN(c2c[c]ccc2)C(=O)C1 + [H] (hydrogen atom) | 112.6 |
| C-H | CSC1CCN(c2cc[c]cc2)C(=O)C1 + [H] (hydrogen atom) | 113.2 |
| C-H | CSC1[CH]C(=O)N(c2ccccc2)CC1 + [H] (hydrogen atom) | 92.4 |

COC(=O)CC(=O)CBr

| bond | radicals formed | enthalpy of homolysis (kcal/mol) |
| --- | --- | --- |
| C-O | [CH3] (methyl radical) + [O]C(=O)CC(=O)CBr | 89.9 |
| C-O | C[O] (methoxy radical) + O=[C]CC(=O)CBr | 101.0 |
| C-C | CO[C]=O + [CH2]C(=O)CBr | 86.8 |
| C-C | [CH2]C(=O)OC + O=[C]CBr | 78.8 |
| C-C | COC(=O)C[C]=O + [CH2]Br | 83.0 |
| C-Br | [CH2]C(=O)CC(=O)OC + [Br] (bromine atom) | 63.3 |
| C-H | [CH2]OC(=O)CC(=O)CBr + [H] (hydrogen atom) | 100.0 |
| C-H | COC(=O)[CH]C(=O)CBr + [H] (hydrogen atom) | 93.3 |
| C-H | COC(=O)CC(=O)[CH]Br + [H] (hydrogen atom) | 92.3 |

ClCN=CCBr

| bond | radicals formed | enthalpy of homolysis (kcal/mol) |
| --- | --- | --- |
| C-Cl | [Cl] (chlorine atom) + [CH2]N=CCBr | 70.1 |
| C-N | [CH2]Cl + [N]=CCBr | 73.8 |
| C-C | [CH]=NCCl + [CH2]Br | 90.2 |
| C-Br | [CH2]C=NCCl + [Br] (bromine atom) | 55.6 |
| C-H | Cl[CH]N=CCBr + [H] (hydrogen atom) | 81.0 |
| C-H | ClCN=[C]CBr + [H] (hydrogen atom) | 100.0 |
| C-H | ClCN=C[CH]Br + [H] (hydrogen atom) | 85.6 |

CC(=O)c1ccc(F)nn1

| bond | radicals formed | enthalpy of homolysis (kcal/mol) |
| --- | --- | --- |
| C-C | [CH3] (methyl radical) + O=[C]c1ccc(F)nn1 | 90.1 |
| C-C | C[C]=O (acetyl radical) + Fc1cc[c]nn1 | 96.3 |
| C-F | CC(=O)c1cc[c]nn1 + [F] (fluorine atom) | 125.8 |
| C-H | [CH2]C(=O)c1ccc(F)nn1 + [H] (hydrogen atom) | 95.6 |
| C-H | CC(=O)c1[c]cc(F)nn1 + [H] (hydrogen atom) | 114.5 |
| C-H | CC(=O)c1c[c]c(F)nn1 + [H] (hydrogen atom) | 113.5 |